Torsional profiles of Fc1ccc(C2=C[C@@H]2c2ccccc2)cc1 (computed, gas phase, the rest relaxed at each angle, atoms numbered as in the SMILES, hydrogens last, ±0.4 kJ/mol)

C4-C5-C6-C7 angle (degrees)  relative energy (kJ/mol)
0                            0
15                           2
30                           4
45                           9
60                           14
75                           18
90                           18
105                          14
120                          9
135                          4
150                          1
165                          0
180                          0
195                          2
210                          4
225                          9
240                          14
255                          19
270                          18
285                          14
300                          9
315                          4
330                          1
345                          0